# Bonds broken and formed (calculated, isolated molecules, 298.15 K, bond dissociation enthalpies in kcal/mol, ±0.4 kcal/mol)

COC(C)=C=O + methane (C) -> ethane (CC) + COC=C=O; broken C-C in COC(C)=C=O 82.8, C-H in methane (C) 104.7; formed C-C in ethane (CC) 90.0, C-H in COC=C=O 91.8; ΔH 187.5 - 181.8 = 5.7 kcal/mol

COCC(C)=C=O + chloromethane (CCl) -> CCOC + CC(Cl)=C=O; broken C-C in COCC(C)=C=O 87.0, C-Cl in chloromethane (CCl) 83.6; formed C-C in CCOC 87.2, C-Cl in CC(Cl)=C=O 77.6; ΔH 170.6 - 164.8 = 5.8 kcal/mol

CSC(C)=C=O + methane (C) -> CCC(=C=O)SC + hydrogen ([H][H]); broken C-H in CSC(C)=C=O 91.1, C-H in methane (C) 104.7; formed C-C in CCC(=C=O)SC 79.6, H-H in hydrogen ([H][H]) 104.1; ΔH 195.8 - 183.7 = 12.1 kcal/mol

CSCC=C=O + ammonia (N) -> CSCN + ketene (C=C=O); broken C-C in CSCC=C=O 84.8, N-H in ammonia (N) 107.2; formed C-N in CSCN 79.5, C-H in ketene (C=C=O) 106.0; ΔH 192.0 - 185.5 = 6.5 kcal/mol